**Bond strengths (calculated, isolated molecules, 298.15 K, from a machine-learned potential, ±0.4 kcal/mol)**

CCOC(C)=O

bond	radicals formed	bond dissociation enthalpy (kcal/mol)
C-C	[CH3] + [CH2]OC(C)=O	90.2
C-O	[CH2]C + CC([O])=O	89.1
C-O	CC[O] + C[C]=O	100.1
C-C	CCO[C]=O + [CH3]	94.0
C-H	[CH2]COC(C)=O + [H]	102.9
C-H	C[CH]OC(C)=O + [H]	97.8
C-H	[CH2]C(=O)OCC + [H]	98.5

CCOc1ccccc1

bond	radicals formed	bond dissociation enthalpy (kcal/mol)
C-C	[CH3] + [CH2]Oc1ccccc1	88.7
C-O	[CH2]C + [O]c1ccccc1	67.2
C-O	CC[O] + [c]1ccccc1	101.9
C-H	[CH2]COc1ccccc1 + [H]	102.8
C-H	C[CH]Oc1ccccc1 + [H]	96.1
C-H	CCOc1[c]cccc1 + [H]	112.5
C-H	CCOc1c[c]ccc1 + [H]	112.3
C-H	CCOc1cc[c]cc1 + [H]	113.7

CCP(C)C

bond	radicals formed	bond dissociation enthalpy (kcal/mol)
C-C	[CH3] + [CH2]P(C)C	84.1
C-P	[CH2]C + C[P]C	72.0
C-P	CC[P]C + [CH3]	74.2
C-H	[CH2]CP(C)C + [H]	99.7
C-H	C[CH]P(C)C + [H]	95.4
C-H	[CH2]P(C)CC + [H]	97.3

CCS(C)(=O)=O

bond	radicals formed	bond dissociation enthalpy (kcal/mol)
C-C	[CH3] + [CH2]S(C)(=O)=O	93.3
C-S	[CH2]C + C[S](=O)=O	72.0
C-S	CC[S](=O)=O + [CH3]	71.7
C-H	[CH2]CS(C)(=O)=O + [H]	101.0
C-H	C[CH]S(C)(=O)=O + [H]	100.5
C-H	[CH2]S(=O)(=O)CC + [H]	104.6